## Isomers (computed, gas phase, 298.15 K, ±0.009 eV)

### C7H12ClPS

isomer: ΔH relative to the lowest isomer listed (eV)
- C=C[C@@H](S/C=C\Cl)P(C)C: 0.000
- C=C[C@@H](S/C=C/Cl)P(C)C: 0.045

### C5H10N4OSSi

- C[Si](C)(C/C=N\O)c1nnns1: 0.000
- C[Si](C)(C/C=N/O)c1nnns1: 0.062

### C8H15NO2

- COC(=O)C/N=C/CC(C)C: 0.000
- COC(=O)C/N=C\CC(C)C: 0.118

### C3H3ClF3N

- FC(F)(F)[C@@H]1C[N@@]1Cl: 0.000
- FC(F)(F)[C@@H]1C[N@]1Cl: 0.159

### C8H14FNO

- CO/C(CF)=N/CC1CCC1: 0.000
- CO/C(CF)=N\CC1CCC1: 0.123

### C4H6BrN

- C=C(N)/C=C/Br: 0.000
- BrN1C=CCC1: 0.610